Conformers of N[C@H]1C[C@@H]2Cc3cc(Cl)cc(F)c3C[C@H]2C1 (computed, gas phase, atoms numbered as in the SMILES, hydrogens last, ±0.4 kJ/mol)

conformer: shape, relative energy (kJ/mol)
1: H17-N1-C2-C3 69°, 0.00
2: H17-N1-C2-C3 -64°, 4.22